**Geometry (calculated, gas phase, Å, at the energy minimum)**

25
C9H12O4
O 0.221 -0.866 2.801
H -1.287 4.478 -3.339
O -0.994 2.561 -2.801
C -0.650 -0.846 -0.045
H -0.406 -1.704 -2.016
C -0.674 0.333 -2.275
H -0.825 0.066 0.502
C -1.178 -2.113 0.558
H -2.112 4.012 -1.825
H -0.363 4.280 -1.824
H -1.499 -2.896 -0.112
O 2.150 -1.726 2.031
C -0.893 1.701 -1.769
H 2.677 -0.255 3.397
C 2.753 -1.331 3.268
C -0.567 -0.760 -1.505
H 2.261 -1.824 4.102
H -0.601 0.239 -3.348
H 3.790 -1.638 3.197
O -0.975 2.048 -0.615
C 0.294 -1.842 0.627
C -1.203 3.921 -2.413
C 0.847 -1.419 1.932
H -1.724 -2.014 1.483
H 0.959 -2.403 -0.010

Structure: COC(=O)/C=C\[C@H]1C[C@@H]1C(=O)OC